Reaction enthalpies from bond strengths (calculated, isolated molecules, 298.15 K, bond dissociation enthalpies in kcal/mol, ±0.5 kcal/mol)

C[Si](C)(C)CBCO + F -> OCBF + C[Si](C)(C)C; broken B-C in C[Si](C)(C)CBCO 108.1, F-H in F 136.3; formed B-F in OCBF 169.2, C-H in C[Si](C)(C)C 101.4; ΔH 244.4 - 270.6 = -26.2 kcal/mol